**Tautomers (computed, isolated molecules, 298.15 K, from a machine-learned potential, ±0.4 kcal/mol)**

tautomer A	tautomer B	ΔH (A to B) (kcal/mol)	ΔG (A to B) (kcal/mol)	B at equilibrium (%)
C#Cc1ccc(S)nn1	C#Cc1ccc(=S)[nH]n1	-4.6	-4.2	>99
CCc1ccc(N)nn1	CCc1ccc(=N)[nH]n1	8.3	8.2	<1